Calculated deprotonation enthalpies (isolated molecules, 298.15 K, machine-learned potential, ±0.03 eV):

C=CC(NC(=O)c1ccccc1)c1ccccc1

ion formed,atom,deprotonation enthalpy (eV)
C=CC([N-]C(=O)c1ccccc1)c1ccccc1,N,15.010

C=CC(NC(C)=O)NC(=O)c1ccccc1

ion formed,atom,deprotonation enthalpy (eV)
C=CC([N-]C(=O)c1ccccc1)NC(C)=O,N,14.769
C=CC([N-]C(C)=O)NC(=O)c1ccccc1,N,14.918
C=CC(NC([CH2-])=O)NC(=O)c1ccccc1,C,15.636

C=CCNC(=O)c1ccccc1

ion formed,atom,deprotonation enthalpy (eV)
C=CC[N-]C(=O)c1ccccc1,N,15.195

CC(=O)C(Br)NC(=O)c1ccccc1

ion formed,atom,deprotonation enthalpy (eV)
CC(=O)C(Br)[N-]C(=O)c1ccccc1,N,14.668
[CH2-]C(=O)C(Br)NC(=O)c1ccccc1,C,15.029
CC(=O)[C-](Br)NC(=O)c1ccccc1,C,15.251

CC(=O)C(C)NC(=O)c1ccccc1

ion formed,atom,deprotonation enthalpy (eV)
CC(=O)C(C)[N-]C(=O)c1ccccc1,N,14.977
[CH2-]C(=O)C(C)NC(=O)c1ccccc1,C,15.310
CC(=O)[C-](C)NC(=O)c1ccccc1,C,15.371

CC(=O)C(CN)NC(=O)c1ccccc1

ion formed,atom,deprotonation enthalpy (eV)
CC(=O)C(CN)[N-]C(=O)c1ccccc1,N,14.927
[CH2-]C(=O)C(CN)NC(=O)c1ccccc1,C,15.249
CC(=O)[C-](CN)NC(=O)c1ccccc1,C,15.274

CC(=O)C(CO)NC(=O)c1ccccc1

ion formed,atom,deprotonation enthalpy (eV)
CC(=O)C(CO)[N-]C(=O)c1ccccc1,N,14.736
CC(=O)[C-](CO)NC(=O)c1ccccc1,C,14.981
[CH2-]C(=O)C(CO)NC(=O)c1ccccc1,C,15.053
CC(=O)C(C[O-])NC(=O)c1ccccc1,O,15.204

CC(=O)C(F)NC(=O)c1ccccc1

ion formed,atom,deprotonation enthalpy (eV)
CC(=O)C(F)[N-]C(=O)c1ccccc1,N,14.730
[CH2-]C(=O)C(F)NC(=O)c1ccccc1,C,15.078
CC(=O)[C-](F)NC(=O)c1ccccc1,C,15.536

CC(=O)C(N)NC(=O)c1ccccc1

ion formed,atom,deprotonation enthalpy (eV)
CC(=O)C(N)[N-]C(=O)c1ccccc1,N,14.945
[CH2-]C(=O)C(N)NC(=O)c1ccccc1,C,15.301
CC(=O)[C-](N)NC(=O)c1ccccc1,C,15.381
CC(=O)C([NH-])NC(=O)c1ccccc1,N,16.037

CC(=O)C(NC(=O)c1ccccc1)C(C)=O

ion formed,atom,deprotonation enthalpy (eV)
CC(=O)[C-](NC(=O)c1ccccc1)C(C)=O,C,14.520
CC(=O)C([N-]C(=O)c1ccccc1)C(C)=O,N,14.766
[CH2-]C(=O)C(NC(=O)c1ccccc1)C(C)=O,C,15.016

CC(=O)C(NC(=O)c1ccccc1)C(N)=O

ion formed,atom,deprotonation enthalpy (eV)
CC(=O)[C-](NC(=O)c1ccccc1)C(N)=O,C,14.593
CC(=O)C([N-]C(=O)c1ccccc1)C(N)=O,N,14.840
CC(=O)C(NC(=O)c1ccccc1)C([NH-])=O,N,14.896
[CH2-]C(=O)C(NC(=O)c1ccccc1)C(N)=O,C,15.144

CC(=O)C(NC(=O)c1ccccc1)S(C)(=O)=O

ion formed,atom,deprotonation enthalpy (eV)
CC(=O)C([N-]C(=O)c1ccccc1)S(C)(=O)=O,N,14.460
CC(=O)[C-](NC(=O)c1ccccc1)S(C)(=O)=O,C,14.594
[CH2-]C(=O)C(NC(=O)c1ccccc1)S(C)(=O)=O,C,14.958
[CH2-]S(=O)(=O)C(NC(=O)c1ccccc1)C(C)=O,C,15.332